# Bond strengths, computed (isolated molecules, 298.15 K, some bonds left out, ±0.02 eV)

## CC(=O)NN1CCOC(OC(C)=O)C1

bond  radicals formed                                     bond dissociation enthalpy (eV)
C-C   [CH3] (methyl radical) + CC(=O)OC1CN(N[C]=O)CCO1    3.809
C-N   C[C]=O (acetyl radical) + CC(=O)OC1CN([NH])CCO1     3.300
N-N   CC([NH])=O + CC(=O)OC1C[N]CCO1                      3.114
C-O   CC(=O)NN1C[CH]OCC1 + CC([O])=O                      3.972
C-O   CC(=O)NN1CCOC([O])C1 + C[C]=O (acetyl radical)      4.265
C-C   CC(=O)NN1CCOC(O[C]=O)C1 + [CH3] (methyl radical)    4.090
C-H   [CH2]C(=O)NN1CCOC(OC(C)=O)C1 + [H] (hydrogen atom)  4.265
N-H   CC(=O)[N]N1CCOC(OC(C)=O)C1 + [H] (hydrogen atom)    3.756
C-H   CC(=O)NN1[CH]COC(OC(C)=O)C1 + [H] (hydrogen atom)   4.190
C-H   CC(=O)NN1C[CH]OC(OC(C)=O)C1 + [H] (hydrogen atom)   4.272
C-H   CC(=O)NN1CCO[C](OC(C)=O)C1 + [H] (hydrogen atom)    4.304
C-H   [CH2]C(=O)OC1CN(NC(C)=O)CCO1 + [H] (hydrogen atom)  4.276
C-H   CC(=O)NN1[CH]C(OC(C)=O)OCC1 + [H] (hydrogen atom)   4.130

## CC(=O)NN1CCOC(S)C1

bond  radicals formed                               bond dissociation enthalpy (eV)
C-C   [CH3] (methyl radical) + O=[C]NN1CCOC(S)C1    3.784
C-N   C[C]=O (acetyl radical) + [NH]N1CCOC(S)C1     3.293
N-N   CC([NH])=O + SC1C[N]CCO1                      3.077
C-S   CC(=O)NN1C[CH]OCC1 + [SH] (sulfanyl radical)  3.176
C-H   [CH2]C(=O)NN1CCOC(S)C1 + [H] (hydrogen atom)  4.279
N-H   CC(=O)[N]N1CCOC(S)C1 + [H] (hydrogen atom)    3.666
C-H   CC(=O)NN1[CH]COC(S)C1 + [H] (hydrogen atom)   4.111
C-H   CC(=O)NN1C[CH]OC(S)C1 + [H] (hydrogen atom)   4.184
C-H   CC(=O)NN1CCO[C](S)C1 + [H] (hydrogen atom)    4.045
S-H   CC(=O)NN1CCOC([S])C1 + [H] (hydrogen atom)    3.761
C-H   CC(=O)NN1[CH]C(S)OCC1 + [H] (hydrogen atom)   4.018

## CC(=O)NN1CCOC([N+](=O)[O-])C1

bond  radicals formed                                          bond dissociation enthalpy (eV)
C-C   [CH3] (methyl radical) + O=[C]NN1CCOC([N+](=O)[O-])C1    3.818
C-N   C[C]=O (acetyl radical) + [NH]N1CCOC([N+](=O)[O-])C1     3.360
N-N   CC([NH])=O + O=[N+]([O-])C1C[N]CCO1                      3.155
C-H   [CH2]C(=O)NN1CCOC([N+](=O)[O-])C1 + [H] (hydrogen atom)  4.294
N-H   CC(=O)[N]N1CCOC([N+](=O)[O-])C1 + [H] (hydrogen atom)    3.868
C-H   CC(=O)NN1[CH]COC([N+](=O)[O-])C1 + [H] (hydrogen atom)   4.199
C-H   CC(=O)NN1C[CH]OC([N+](=O)[O-])C1 + [H] (hydrogen atom)   4.292
C-N   CC(=O)NN1C[CH]OCC1 + O=[N+][O-]                          2.639

## CC(=O)OC1CN(C#N)CCO1

bond  radicals formed                                 bond dissociation enthalpy (eV)
C-C   [CH3] (methyl radical) + N#CN1CCOC(O[C]=O)C1    4.185
C-O   C[C]=O (acetyl radical) + N#CN1CCOC([O])C1      4.259
C-O   CC([O])=O + N#CN1C[CH]OCC1                      3.986
C-N   CC(=O)OC1C[N]CCO1 + [C]#N                       4.791
C-H   [CH2]C(=O)OC1CN(C#N)CCO1 + [H] (hydrogen atom)  4.302
C-H   CC(=O)O[C]1CN(C#N)CCO1 + [H] (hydrogen atom)    4.367
C-H   CC(=O)OC1[CH]N(C#N)CCO1 + [H] (hydrogen atom)   4.164
C-H   CC(=O)OC1CN(C#N)[CH]CO1 + [H] (hydrogen atom)   4.235
C-H   CC(=O)OC1CN(C#N)C[CH]O1 + [H] (hydrogen atom)   4.339

## CC(=O)OC1CN(C(C)C)CCO1

bond  radicals formed                                   bond dissociation enthalpy (eV)
C-C   [CH3] (methyl radical) + CC(C)N1CCOC(O[C]=O)C1    4.046
C-O   C[C]=O (acetyl radical) + CC(C)N1CCOC([O])C1      4.236
C-O   CC([O])=O + CC(C)N1C[CH]OCC1                      3.955
C-N   CC(=O)OC1C[N]CCO1 + C[CH]C (isopropyl radical)    3.437
C-C   C[CH]N1CCOC(OC(C)=O)C1 + [CH3] (methyl radical)   3.535
C-H   [CH2]C(=O)OC1CN(C(C)C)CCO1 + [H] (hydrogen atom)  4.281
C-H   CC(=O)O[C]1CN(C(C)C)CCO1 + [H] (hydrogen atom)    4.302
C-H   CC(=O)OC1[CH]N(C(C)C)CCO1 + [H] (hydrogen atom)   3.916
C-H   C[C](C)N1CCOC(OC(C)=O)C1 + [H] (hydrogen atom)    3.998
C-H   [CH2]C(C)N1CCOC(OC(C)=O)C1 + [H] (hydrogen atom)  4.420
C-H   CC(=O)OC1CN(C(C)C)[CH]CO1 + [H] (hydrogen atom)   3.993
C-H   CC(=O)OC1CN(C(C)C)C[CH]O1 + [H] (hydrogen atom)   4.271

## CC(=O)OC1CN(C(N)=O)CCO1

bond  radicals formed                                    bond dissociation enthalpy (eV)
C-C   [CH3] (methyl radical) + NC(=O)N1CCOC(O[C]=O)C1    4.148
C-O   C[C]=O (acetyl radical) + NC(=O)N1CCOC([O])C1      4.263
C-O   CC([O])=O + NC(=O)N1C[CH]OCC1                      4.019
C-N   CC(=O)OC1C[N]CCO1 + N[C]=O                         3.944
C-N   CC(=O)OC1CN([C]=O)CCO1 + [NH2] (amino radical)     4.189
C-H   [CH2]C(=O)OC1CN(C(N)=O)CCO1 + [H] (hydrogen atom)  4.290
C-H   CC(=O)O[C]1CN(C(N)=O)CCO1 + [H] (hydrogen atom)    4.343
C-H   CC(=O)OC1[CH]N(C(N)=O)CCO1 + [H] (hydrogen atom)   4.035
N-H   CC(=O)OC1CN(C([NH])=O)CCO1 + [H] (hydrogen atom)   4.745
C-H   CC(=O)OC1CN(C(N)=O)[CH]CO1 + [H] (hydrogen atom)   4.122
C-H   CC(=O)OC1CN(C(N)=O)C[CH]O1 + [H] (hydrogen atom)   4.290

## CC(=O)OC1CN(C)CCO1

bond  radicals formed                               bond dissociation enthalpy (eV)
C-C   [CH3] (methyl radical) + CN1CCOC(O[C]=O)C1    4.020
C-O   C[C]=O (acetyl radical) + CN1CCOC([O])C1      4.084
C-O   CC([O])=O + CN1C[CH]OCC1                      3.890
C-N   CC(=O)OC1C[N]CCO1 + [CH3] (methyl radical)    3.450
C-H   [CH2]C(=O)OC1CN(C)CCO1 + [H] (hydrogen atom)  4.221
C-H   CC(=O)O[C]1CN(C)CCO1 + [H] (hydrogen atom)    4.243
C-H   CC(=O)OC1[CH]N(C)CCO1 + [H] (hydrogen atom)   4.037
C-H   [CH2]N1CCOC(OC(C)=O)C1 + [H] (hydrogen atom)  4.011
C-H   CC(=O)OC1CN(C)[CH]CO1 + [H] (hydrogen atom)   4.009
C-H   CC(=O)OC1CN(C)C[CH]O1 + [H] (hydrogen atom)   4.212

## CC(=O)OC1CN(C=O)CCO1

bond  radicals formed                                 bond dissociation enthalpy (eV)
C-C   [CH3] (methyl radical) + O=[C]OC1CN(C=O)CCO1    4.117
C-O   C[C]=O (acetyl radical) + [O]C1CN(C=O)CCO1      4.273
C-O   CC([O])=O + O=CN1C[CH]OCC1                      3.983
C-N   CC(=O)OC1C[N]CCO1 + [CH]=O (formyl radical)     4.112
C-H   [CH2]C(=O)OC1CN(C=O)CCO1 + [H] (hydrogen atom)  4.302
C-H   CC(=O)O[C]1CN(C=O)CCO1 + [H] (hydrogen atom)    4.317
C-H   CC(=O)OC1[CH]N(C=O)CCO1 + [H] (hydrogen atom)   4.068
C-H   CC(=O)OC1CN([C]=O)CCO1 + [H] (hydrogen atom)    4.114
C-H   CC(=O)OC1CN(C=O)[CH]CO1 + [H] (hydrogen atom)   4.141
C-H   CC(=O)OC1CN(C=O)C[CH]O1 + [H] (hydrogen atom)   4.251